# Conformers, computed (gas phase, atoms numbered as in the SMILES, hydrogens last, ±0.4 kJ/mol)

## CC#C[C@@H](O)CC(=O)CC(C)C

conformer: shape | relative energy (kJ/mol)
1: C3-C4-O5-H17 69°; C3-C4-C6-C7 -61°; C4-C6-C7-O8 -33°; C6-C7-C9-C10 -81°; C7-C9-C10-C11 171°; hydrogen bond O5-H···O8 2.01 Å | 0.00
2: C3-C4-O5-H17 66°; C3-C4-C6-C7 -63°; C4-C6-C7-O8 -26°; C6-C7-C9-C10 167°; C7-C9-C10-C11 -69°; hydrogen bond O5-H···O8 2.02 Å | 1.23
3: C3-C4-O5-H17 67°; C3-C4-C6-C7 -63°; C4-C6-C7-O8 -25°; C6-C7-C9-C10 164°; C7-C9-C10-C11 169°; hydrogen bond O5-H···O8 2.02 Å | 1.24
4: C3-C4-O5-H17 67°; C3-C4-C6-C7 -62°; C4-C6-C7-O8 -27°; C6-C7-C9-C10 59°; C7-C9-C10-C11 60°; hydrogen bond O5-H···O8 2.01 Å | 3.82
5: C3-C4-O5-H17 -175°; C3-C4-C6-C7 177°; C4-C6-C7-O8 8°; C6-C7-C9-C10 78°; C7-C9-C10-C11 -176°; hydrogen bond O5-H···O8 2.08 Å | 4.59

## CC#C[C@@H](O)CC(=O)COC(C)=O

1: C3-C4-O5-H18 -169°; C3-C4-C6-C7 178°; C4-C6-C7-O8 -3°; C6-C7-C9-O10 171°; C7-C9-O10-C11 -71°; hydrogen bond O5-H···O8 2.17 Å | 0.00
2: C3-C4-O5-H18 -45°; C3-C4-C6-C7 58°; C4-C6-C7-O8 62°; C6-C7-C9-O10 -177°; C7-C9-O10-C11 -80° | 1.36
3: C3-C4-O5-H18 -54°; C3-C4-C6-C7 177°; C4-C6-C7-O8 -68°; C6-C7-C9-O10 179°; C7-C9-O10-C11 -74° | 1.90
4: C3-C4-O5-H18 -49°; C3-C4-C6-C7 63°; C4-C6-C7-O8 59°; C6-C7-C9-O10 -180°; C7-C9-O10-C11 73° | 5.52
5: C3-C4-O5-H18 -48°; C3-C4-C6-C7 -48°; C4-C6-C7-O8 121°; C6-C7-C9-O10 -171°; C7-C9-O10-C11 71° | 5.69

## CC#CCC(=O)C[C@@H](N)O

1: C3-C4-C5-O6 147°; C4-C5-C7-C8 -168°; C5-C7-C8-N9 177°; C7-C8-N9-H19 66°; C7-C8-O10-H21 61°; hydrogen bond O10-H···O6 2.06 Å | 0.00
2: C3-C4-C5-O6 -143°; C4-C5-C7-C8 165°; C5-C7-C8-N9 -64°; C7-C8-N9-H19 68°; C7-C8-O10-H21 -60°; hydrogen bond O10-H···O6 2.14 Å | 0.40
3: C3-C4-C5-O6 -114°; C4-C5-C7-C8 -165°; C5-C7-C8-N9 178°; C7-C8-N9-H19 -177°; C7-C8-O10-H21 59°; hydrogen bond O10-H···O6 2.03 Å | 1.19
4: C3-C4-C5-O6 115°; C4-C5-C7-C8 170°; C5-C7-C8-N9 -66°; C7-C8-N9-H19 -177°; C7-C8-O10-H21 -61°; hydrogen bond O10-H···O6 2.12 Å | 1.73
5: C3-C4-C5-O6 -8°; C4-C5-C7-C8 166°; C5-C7-C8-N9 -63°; C7-C8-N9-H19 -175°; C7-C8-O10-H21 -60°; hydrogen bond O10-H···O6 2.13 Å | 4.33

## CC#CCC(=O)C[C@@H](O)C#CC

1: C3-C4-C5-O6 138°; C4-C5-C7-C8 -155°; C5-C7-C8-O9 -63°; C7-C8-O9-H21 59°; hydrogen bond O9-H···O6 2.04 Å | 0.00
2: C3-C4-C5-O6 136°; C4-C5-C7-C8 -133°; C5-C7-C8-O9 -67°; C7-C8-O9-H21 52°; hydrogen bond O9-H···O6 2.02 Å | 0.79
3: C3-C4-C5-O6 8°; C4-C5-C7-C8 -149°; C5-C7-C8-O9 -64°; C7-C8-O9-H21 57°; hydrogen bond O9-H···O6 2.03 Å | 4.41
4: C3-C4-C5-O6 3°; C4-C5-C7-C8 178°; C5-C7-C8-O9 62°; C7-C8-O9-H21 -66°; hydrogen bond O9-H···O6 2.13 Å | 5.31
5: C3-C4-C5-O6 -131°; C4-C5-C7-C8 44°; C5-C7-C8-O9 54°; C7-C8-O9-H21 166° | 6.39

## CC#CCC(=O)C[C@@H](O)C=O

1: C3-C4-C5-O6 142°; C4-C5-C7-C8 -155°; C5-C7-C8-O9 -65°; C7-C8-O9-H20 54°; C7-C8-C10-O11 18°; hydrogen bond O9-H···O6 2.03 Å | 0.00
2: C3-C4-C5-O6 140°; C4-C5-C7-C8 -153°; C5-C7-C8-O9 -65°; C7-C8-O9-H20 54°; C7-C8-C10-O11 16°; hydrogen bond O9-H···O6 2.02 Å | 0.04
3: C3-C4-C5-O6 149°; C4-C5-C7-C8 -178°; C5-C7-C8-O9 62°; C7-C8-O9-H20 -67°; C7-C8-C10-O11 35°; hydrogen bond O9-H···O6 2.16 Å | 3.15
4: C3-C4-C5-O6 149°; C4-C5-C7-C8 -178°; C5-C7-C8-O9 62°; C7-C8-O9-H20 -67°; C7-C8-C10-O11 36°; hydrogen bond O9-H···O6 2.15 Å | 3.22
5: C3-C4-C5-O6 -147°; C4-C5-C7-C8 175°; C5-C7-C8-O9 169°; C7-C8-O9-H20 125°; C7-C8-C10-O11 -122°; hydrogen bond O9-H···O11 2.02 Å | 3.72

## CC#CCC(=O)C[C@@H](O)CC(C)=O

1: C3-C4-C5-O6 128°; C4-C5-C7-C8 -179°; C5-C7-C8-O9 169°; C7-C8-O9-H22 -176°; C7-C8-C10-C11 180°; hydrogen bond O9-H···O13 2.06 Å | 0.00
2: C3-C4-C5-O6 121°; C4-C5-C7-C8 171°; C5-C7-C8-O9 60°; C7-C8-O9-H22 -60°; C7-C8-C10-C11 -65°; hydrogen bond O9-H···O6 2.02 Å | 1.15
3: C3-C4-C5-O6 116°; C4-C5-C7-C8 166°; C5-C7-C8-O9 61°; C7-C8-O9-H22 -58°; C7-C8-C10-C11 -66°; hydrogen bond O9-H···O6 2.01 Å | 1.21
4: C3-C4-C5-O6 120°; C4-C5-C7-C8 163°; C5-C7-C8-O9 63°; C7-C8-O9-H22 -59°; C7-C8-C10-C11 69°; hydrogen bond O9-H···O6 2.05 Å | 1.52
5: C3-C4-C5-O6 -146°; C4-C5-C7-C8 173°; C5-C7-C8-O9 169°; C7-C8-O9-H22 68°; C7-C8-C10-C11 -64°; hydrogen bond O9-H···O13 2.07 Å | 3.65